**Isomers of C8H13N3O (calculated, gas phase, 298.15 K, ±0.9 kJ/mol)**

isomer: enthalpy above the lowest of these (kJ/mol)
CC(=O)N[C@H]1CCC[C@@H](C#N)N1: 0
CC(=O)N[C@H]1CCC[C@H](C#N)N1: 11